Effects of one substituent (calculated, isolated molecules, 298.15 K, from a machine-learned potential, ±0.6 kcal/mol)

Imine formation with methylamine with CN:

substituent: molecule; product; reaction enthalpy (kcal/mol)
- trifluoromethyl: COC(=O)CC(=O)CC(F)(F)F; CN=C(CC(=O)OC)CC(F)(F)F + O; -2.1
- methoxycarbonyl: COC(=O)CC(=O)CC(=O)OC; CN=C(CC(=O)OC)CC(=O)OC + O; -1.4
- mercapto: COC(=O)CC(=O)CS; CN=C(CS)CC(=O)OC + O; -1.4
- methyl: CCC(=O)CC(=O)OC; CCC(CC(=O)OC)=NC + O; 0.0
- trimethylsilyl: COC(=O)CC(=O)C[Si](C)(C)C; CN=C(CC(=O)OC)C[Si](C)(C)C + O; 0.4

Proton affinity:

substituent: molecule; product; proton affinity (kcal/mol)
- chloro: CC(C)CC(=O)NCCl; CC(C)CC(=[OH+])NCCl; 208.7
- methylthio: CSCNC(=O)CC(C)C; CSCNC(=[OH+])CC(C)C; 215.0
- acetyl: CC(=O)CNC(=O)CC(C)C; CC(=O)CNC(=[OH+])CC(C)C; 218.0
- methoxy: COCNC(=O)CC(C)C; COCNC(=[OH+])CC(C)C; 218.1
- carbamoyl: CC(C)CC(=O)NCC(N)=O; CC(C)CC(=[OH+])NCC(N)=O; 221.3